Computed electron affinities of radicals (gas phase, 298.15 K, ±2 kJ/mol)

radical	anion	electron affinity (kJ/mol)
C=CC(C=O)[N]C=CO	C=CC(C=O)[N-]C=CO	121.3
C=CC(C=O)NC=C[O]	C=CC(C=O)NC=C[O-]	150.9
C#CCC(C=C)[N]C=C	C#CCC(C=C)[N-]C=C	153.2
C#CC(C=C)[N]C=C	C#CC(C=C)[N-]C=C	155.8
C=C[C](C=O)NC=CO	C=C[C-](C=O)NC=CO	196.0
C=CC(F)[N]C=CCF	C=CC(F)[N-]C=CCF	205.7
[C]#CC(C=C)NC=C	[C-]#CC(C=C)NC=C	314.1
[C]#CCC(C=C)NC=C	[C-]#CCC(C=C)NC=C	319.8